## Conformers (computed, isolated molecules, atoms numbered as in the SMILES, hydrogens last, ±0.1 kcal/mol)

### C[S@](=O)/C(=C\C1CCC1)C1CC1

conformer	shape	energy above the lowest (kcal/mol)
1	C1-S2-C4-C5 -107°; C4-C5-C6-C7 -139°; S2-C4-C10-C11 -175°	0.00
2	C1-S2-C4-C5 -90°; C4-C5-C6-C7 118°; S2-C4-C10-C11 94°	0.88
3	C1-S2-C4-C5 -104°; C4-C5-C6-C7 121°; S2-C4-C10-C11 -173°	1.15

### O=S(=O)(c1ccns1)[C@]12CC[C@H]3CCC[C@H]3[C@@H]1NCO2

conformer	shape	energy above the lowest (kcal/mol)
1	O1-S2-C4-C5 -116°; O1-S2-C9-C10 177°; hydrogen bond N18-H···O1 2.19 Å	0.00
2	O1-S2-C4-C5 40°; O1-S2-C9-C10 176°; hydrogen bond N18-H···O1 2.18 Å	0.61
3	O1-S2-C4-C5 -35°; O1-S2-C9-C10 -64°	4.12
4	O1-S2-C4-C5 13°; O1-S2-C9-C10 69°	4.19